Relaxed molecules, calculated positions (Å). Atoms in no particular order

{"atoms": ["C", "H", "H", "H", "H", "H", "C", "H", "C", "H", "N", "H", "H", "H", "C", "C", "H", "C", "O", "Si"],
 "positions": [[-0.099, -0.669, 1.309], [0.643, 0.063, 4.959], [0.355, -1.951, -1.877], [-0.503, 1.508, 3.411], [-0.325, 1.967, -4.173], [0.16, -2.63, 0.424], [0.281, 0.371, -2.917], [-0.159, 0.395, 1.092], [0.098, -1.575, 0.197], [-0.209, 2.441, -2.463], [0.149, 0.078, -1.577], [-0.15, -2.12, 2.802], [0.012, 0.839, -0.939], [-1.721, -0.12, 4.701], [0.236, 1.839, -3.252], [0.208, -1.222, -1.095], [1.254, 2.185, -3.425], [-0.212, -1.054, 2.596], [0.442, -0.491, -3.755], [-0.46, 0.146, 3.981]]}

SMILES: CC(=O)N/C=C\C=C\[SiH3]

---

{"atoms": ["H", "C", "H", "C", "H", "O", "C", "H", "C", "O", "H", "C", "H", "C", "H", "C", "H", "C", "H", "N"],
 "positions": [[-0.412, 2.535, 0.543], [0.671, 0.749, -0.036], [1.61, 1.272, -0.218], [0.486, -2.768, 0.615], [1.6, -0.063, 1.849], [-1.645, 3.15, -1.632], [-0.619, 2.28, -1.544], [1.424, -3.119, 1.052], [0.555, -1.301, 0.338], [0.089, 2.016, -2.481], [-0.173, 0.051, 1.929], [0.68, -0.115, 1.269], [0.322, -3.323, -0.307], [-0.591, -3.081, 1.559], [0.486, -0.792, -1.835], [0.548, -0.564, -0.781], [-1.658, 3.465, -2.545], [-0.497, 1.704, -0.161], [-1.437, 1.197, 0.07], [-1.439, -3.295, 2.314]]}

SMILES: N#CCC1=C[C@@H](CC(=O)O)C1